Calculated reaction enthalpies from bond strengths (gas phase, 298.15 K, bond dissociation enthalpies in kJ/mol, machine-learned potential, ±2 kJ/mol)

COC(=O)C1CCCC(F)N1 + [H][H] → CO + O=CC1CCCC(F)N1
Broken: O-C in COC(=O)C1CCCC(F)N1 421, H-H in [H][H] 435
Formed: O-H in CO 438, C-H in O=CC1CCCC(F)N1 377
ΔH = 856 - 815 = 41 kJ/mol